**Reaction enthalpies from bond strengths, calculated (isolated molecules, 298.15 K, bond dissociation enthalpies in kJ/mol, ±2 kJ/mol)**

C=C(O)Cc1ccc([N+](=O)[O-])cc1 + hydrogen chloride, Cl → C=C(Cl)Cc1ccc([N+](=O)[O-])cc1 + water, O: ΔH 1 kJ/mol
  broken: C-O in C=C(O)Cc1ccc([N+](=O)[O-])cc1 459, Cl-H in hydrogen chloride, Cl 431
  formed: C-Cl in C=C(Cl)Cc1ccc([N+](=O)[O-])cc1 393, O-H in water, O 496